Computed electron affinities of radicals (isolated molecules, 298.15 K, ±0.02 eV):

{"radical": "[CH2]C(=O)c1cnc(C2CC2)cn1", "anion": "[CH2-]C(=O)c1cnc(C2CC2)cn1", "electron_affinity_ev": 2.172}